**Acidities of C#CC(O)C(=O)OCSC, calculated (isolated molecules, 298.15 K, machine-learned potential, ±2 kJ/mol)**

| ion formed | atom | deprotonation enthalpy (kJ/mol) |
| --- | --- | --- |
| C#C[C-](O)C(=O)OCSC | C | 1459.6 |
| C#CC([O-])C(=O)OCSC | O | 1489.4 |
| [C-]#CC(O)C(=O)OCSC | C | 1517.6 |